Computed geometry (gas phase, Å, at the energy minimum):

23
C9H9NO4
C 0.142 0.866 -1.989
C 0.484 1.895 0.160
C 0.309 0.581 2.295
C -0.387 -1.579 -2.174
H -0.849 -1.336 -3.125
C -0.094 -0.355 -1.359
O -2.002 -0.148 2.360
H 0.704 2.775 0.751
H -0.974 -2.303 -1.620
H -0.220 -1.394 0.509
C -1.023 0.255 2.926
H 0.677 1.505 2.739
O 1.441 -1.970 -3.566
N 0.905 -2.270 -2.511
O 1.344 -3.058 -1.690
H 0.998 -0.206 2.611
H 0.105 0.930 -3.068
O -0.979 0.451 4.261
C 0.431 1.989 -1.227
C 0.256 0.680 0.799
H -1.845 0.196 4.601
C -0.032 -0.444 0.027
H 0.612 2.939 -1.710
SMILES: O=C(O)Cc1cccc(C[N+](=O)[O-])c1

21
C8H7NO5
C 1.316 -1.501 1.675
H -2.083 4.144 -0.382
C -0.814 0.807 -0.435
O -2.479 3.922 -1.251
O 3.119 -2.475 0.578
C 0.447 -0.983 0.567
N 2.747 -1.504 1.219
O 3.423 -0.527 1.489
O -2.023 2.570 -1.399
H 1.086 -2.532 1.926
H 0.493 -2.817 -0.544
C -1.296 2.202 -0.327
C 0.123 -1.802 -0.515
C -1.134 -0.008 -1.518
C -0.021 0.324 0.604
H 1.279 -0.862 2.551
H 0.219 0.980 1.429
H -0.906 -1.953 -2.389
C -0.660 -1.314 -1.553
H -1.749 0.373 -2.319
O -1.088 2.955 0.595
SMILES: O=C(OO)c1cccc(C[N+](=O)[O-])c1